**Computed bonds broken and formed (isolated molecules, 298.15 K, bond dissociation enthalpies in kJ/mol, ±2 kJ/mol)**

C=CC(OC=CCC(C)=O)C(=C)C + O → CC(=O)CC=CO + C=CC(O)C(=C)C
Broken: C-O in C=CC(OC=CCC(C)=O)C(=C)C 430, O-H in O 496
Formed: C-O in CC(=O)CC=CO 471, O-H in C=CC(O)C(=C)C 447
ΔH = 926 - 918 = 8 kJ/mol

COCC=CC(=O)CNC(C)=O + O → COCC=CC(=O)CO + CC(N)=O
Broken: C-N in COCC=CC(=O)CNC(C)=O 382, O-H in O 496
Formed: C-O in COCC=CC(=O)CO 378, N-H in CC(N)=O 467
ΔH = 878 - 845 = 33 kJ/mol